Tautomers, computed (isolated molecules, 298.15 K, ±0.4 to 0.9 kcal/mol):

tautomer A	tautomer B	ΔH (A to B) (kcal/mol)	ΔG (A to B) (kcal/mol)
CS(=O)(=O)CN=C(O)CCN	CS(=O)(=O)CNC(=O)CCN	-12.5	-12.6
CS(=O)(=O)CNC(O)=CCN	CS(=O)(=O)CNC(=O)CCN	-21.6	-21.8
O=C(CO)C(O)c1cccs1	O=CC(O)C(O)c1cccs1	1.5	2.1
O=C(c1cccs1)C(O)CO	O=CC(O)C(O)c1cccs1	6.4	6.5
OCC(O)=C(O)c1cccs1	O=CC(O)C(O)c1cccs1	-4.7	-4.6
OC=C(O)C(O)c1cccs1	O=CC(O)C(O)c1cccs1	-6.9	-6.7
C=C1N=C2OCCCC2=CN1	Cc1ncc2c(n1)OCCC2	-25.5	-25.9
C=C1N=CC2=C(N1)OCCC2	Cc1ncc2c(n1)OCCC2	-26.0	-26.3
C=C(O)Oc1cccc2cc(C(F)(F)F)[nH]c12	CC(=O)Oc1cccc2cc(C(F)(F)F)[nH]c12	-26.1	-26.4
C1=CNC(=NCc2cccc(CNC3CCCCCC3)c2)C1	c1cc(CNc2ccc[nH]2)cc(CNC2CCCCCC2)c1	-7.1	-6.3
C1=CN=C(NCc2cccc(CNC3CCCCCC3)c2)C1	c1cc(CNc2ccc[nH]2)cc(CNC2CCCCCC2)c1	-5.6	-4.8
CSCC=CC(O)=CBr	CSCC=CC(=O)CBr	-5.7	-5.8
C#CN1CC(SC)C=C1O	C#CN1CC(SC)CC1=O	-21.4	-21.0
CCCN=C(O)CBr	CCCNC(=O)CBr	-15.6	-15.8
CCCNC(O)=CBr	CCCNC(=O)CBr	-24.6	-24.9